Vibrations (computed, gas phase, harmonic)

C[C@]12N[C@H](Cc3ccccn3)CCCC[C@H]1CNCS2, C16H25N3S:

Harmonic vibrations (cm^-1): 21, 38, 45, 85, 99, 129, 155, 186, 192, 211, 223, 229, 262, 284, 291, 315, 337, 356, 374, 381, 392, 410, 424, 458, 478, 512, 530, 551, 574, 618, 639, 652, 707, 713, 746, 761, 779, 785, 798, 821, 847, 867, 893, 910, 927, 946, 955, 976, 983, 988, 1007, 1010, 1014, 1038, 1056, 1069, 1076, 1084, 1101, 1112, 1122, 1137, 1146, 1166, 1169, 1178, 1186, 1218, 1230, 1240, 1254, 1260, 1275, 1279, 1301, 1312, 1321, 1328, 1331, 1339, 1349, 1372, 1380, 1391, 1395, 1403, 1407, 1411, 1414, 1467, 1474, 1477, 1478, 1483, 1488, 1492, 1496, 1499, 1502, 1506, 1514, 1520, 1618, 1640, 2985, 3000, 3020, 3022, 3029, 3032, 3039, 3044, 3052, 3060, 3067, 3069, 3086, 3087, 3091, 3099, 3110, 3114, 3124, 3170, 3174, 3194, 3210, 3518, 3533
Zero-point energy: 1043 kJ/mol
Entropy at 298.15 K (vibrations below 60 cm^-1 counted as 60): 571.6 J/(mol K)
Rotational constants (GHz): 0.498, 0.215, 0.189

C[C@]12N[C@@H](Cc3ccccn3)CCCC[C@H]1CNCS2, C16H25N3S:

Harmonic vibrations (cm^-1): 34, 41, 47, 75, 98, 134, 144, 176, 187, 217, 234, 254, 276, 287, 318, 336, 357, 366, 372, 392, 406, 410, 465, 468, 472, 507, 519, 559, 610, 638, 651, 665, 686, 714, 749, 757, 782, 789, 813, 844, 858, 866, 887, 896, 916, 938, 952, 972, 982, 983, 997, 1009, 1011, 1045, 1056, 1066, 1069, 1079, 1110, 1115, 1121, 1140, 1149, 1153, 1165, 1176, 1190, 1215, 1220, 1230, 1249, 1254, 1276, 1285, 1285, 1306, 1307, 1316, 1332, 1336, 1352, 1361, 1380, 1385, 1388, 1396, 1398, 1409, 1417, 1468, 1473, 1477, 1478, 1486, 1490, 1496, 1500, 1504, 1508, 1508, 1511, 1518, 1617, 1642, 3006, 3012, 3016, 3028, 3033, 3037, 3039, 3044, 3052, 3057, 3060, 3067, 3070, 3084, 3086, 3101, 3115, 3121, 3140, 3168, 3189, 3206, 3213, 3518, 3532
Zero-point energy: 1044 kJ/mol
Entropy at 298.15 K (vibrations below 60 cm^-1 counted as 60): 568.8 J/(mol K)
Rotational constants (GHz): 0.474, 0.243, 0.187

C[C@]12N[C@@H](Cc3ccccn3)CCCC[C@@H]1CNCS2, C16H25N3S:

Harmonic vibrations (cm^-1): 27, 41, 52, 61, 92, 138, 140, 179, 205, 230, 244, 262, 291, 300, 312, 327, 349, 359, 370, 374, 400, 410, 415, 423, 441, 463, 513, 561, 568, 600, 611, 637, 688, 695, 758, 764, 784, 800, 816, 836, 853, 862, 881, 901, 922, 940, 950, 978, 995, 1008, 1009, 1011, 1014, 1046, 1057, 1060, 1069, 1085, 1096, 1113, 1127, 1135, 1148, 1162, 1166, 1170, 1193, 1199, 1223, 1234, 1254, 1267, 1279, 1289, 1298, 1300, 1308, 1318, 1338, 1342, 1359, 1377, 1381, 1386, 1391, 1397, 1400, 1406, 1418, 1468, 1473, 1476, 1480, 1481, 1491, 1494, 1499, 1504, 1506, 1511, 1512, 1522, 1617, 1641, 2990, 2999, 3014, 3017, 3024, 3032, 3041, 3050, 3055, 3059, 3061, 3064, 3069, 3082, 3083, 3105, 3118, 3125, 3146, 3168, 3191, 3207, 3215, 3512, 3553
Zero-point energy: 1043 kJ/mol
Entropy at 298.15 K (vibrations below 60 cm^-1 counted as 60): 572.4 J/(mol K)
Rotational constants (GHz): 0.426, 0.273, 0.191

C[C@]12N[C@H](N)C[C@H]1NC[C@H]2[C@H](CCc1ccccc1)B(O)O, C16H26BN3O2:

Harmonic vibrations (cm^-1): 18, 37, 50, 52, 80, 98, 104, 114, 138, 154, 194, 199, 222, 237, 242, 263, 271, 294, 350, 355, 363, 400, 408, 412, 426, 449, 468, 480, 502, 525, 542, 562, 584, 608, 628, 637, 676, 709, 712, 734, 754, 765, 803, 815, 839, 860, 875, 882, 890, 920, 928, 942, 960, 973, 981, 987, 1002, 1009, 1016, 1018, 1031, 1037, 1040, 1049, 1053, 1075, 1081, 1093, 1098, 1113, 1125, 1149, 1163, 1172, 1191, 1198, 1204, 1216, 1224, 1235, 1243, 1250, 1263, 1274, 1286, 1311, 1331, 1342, 1348, 1355, 1366, 1372, 1374, 1381, 1384, 1391, 1397, 1405, 1412, 1436, 1477, 1484, 1486, 1491, 1495, 1496, 1516, 1517, 1532, 1630, 1648, 1653, 2947, 3003, 3026, 3029, 3030, 3034, 3043, 3053, 3072, 3073, 3082, 3098, 3105, 3109, 3131, 3168, 3172, 3182, 3191, 3202, 3477, 3528, 3550, 3564, 3856, 3867
Zero-point energy: 1101 kJ/mol
Entropy at 298.15 K (vibrations below 60 cm^-1 counted as 60): 620.6 J/(mol K)
Rotational constants (GHz): 0.622, 0.164, 0.150

C[C@]12N[C@H](N)C[C@H]1NC[C@@H]2[C@H](CCc1ccccc1)B(O)O, C16H26BN3O2:

Harmonic vibrations (cm^-1): 7, 32, 34, 52, 60, 95, 103, 118, 130, 166, 181, 242, 249, 254, 284, 289, 305, 323, 344, 359, 379, 391, 398, 412, 445, 475, 496, 502, 556, 567, 575, 611, 618, 628, 650, 702, 713, 725, 747, 759, 780, 790, 830, 849, 862, 876, 887, 892, 894, 922, 937, 954, 960, 975, 990, 997, 1006, 1007, 1018, 1033, 1039, 1041, 1050, 1060, 1062, 1075, 1085, 1104, 1123, 1137, 1164, 1172, 1179, 1190, 1193, 1200, 1211, 1220, 1228, 1233, 1247, 1248, 1273, 1290, 1296, 1312, 1329, 1339, 1346, 1353, 1361, 1362, 1373, 1384, 1389, 1412, 1420, 1428, 1436, 1458, 1462, 1484, 1488, 1494, 1500, 1502, 1505, 1519, 1532, 1631, 1652, 1656, 3001, 3005, 3031, 3034, 3035, 3047, 3048, 3056, 3066, 3069, 3081, 3095, 3108, 3111, 3125, 3165, 3165, 3186, 3194, 3207, 3307, 3488, 3523, 3533, 3577, 3852
Zero-point energy: 1105 kJ/mol
Entropy at 298.15 K (vibrations below 60 cm^-1 counted as 60): 613.0 J/(mol K)
Rotational constants (GHz): 0.489, 0.174, 0.153

C[C@]12N[C@H](N)C[C@@H]1NC[C@@H]2[C@H](CCc1ccccc1)B(O)O, C16H26BN3O2:

Harmonic vibrations (cm^-1): 20, 31, 36, 41, 62, 69, 91, 98, 116, 148, 174, 191, 236, 253, 277, 282, 294, 298, 336, 346, 362, 397, 412, 425, 444, 463, 470, 508, 521, 529, 564, 574, 586, 621, 629, 635, 658, 695, 715, 741, 761, 766, 796, 805, 808, 844, 855, 864, 884, 898, 925, 927, 956, 983, 990, 1004, 1006, 1007, 1012, 1018, 1025, 1033, 1039, 1044, 1050, 1076, 1083, 1103, 1116, 1130, 1144, 1151, 1171, 1180, 1197, 1202, 1214, 1221, 1228, 1237, 1239, 1266, 1276, 1288, 1304, 1311, 1322, 1324, 1339, 1348, 1362, 1366, 1381, 1392, 1399, 1409, 1417, 1429, 1434, 1449, 1461, 1485, 1491, 1491, 1501, 1508, 1518, 1527, 1532, 1632, 1654, 1658, 2931, 2987, 3012, 3021, 3029, 3040, 3057, 3060, 3066, 3072, 3093, 3102, 3111, 3125, 3133, 3162, 3164, 3182, 3191, 3204, 3505, 3514, 3550, 3598, 3839, 3886
Zero-point energy: 1102 kJ/mol
Entropy at 298.15 K (vibrations below 60 cm^-1 counted as 60): 628.9 J/(mol K)
Rotational constants (GHz): 0.338, 0.209, 0.139